Relaxed molecules, calculated positions (Å). Atoms in no particular order

{"atoms": ["H", "H", "C", "H", "C", "C", "C", "H", "H", "H", "H", "C", "H", "H", "H", "C", "H", "H", "C", "O", "H", "H", "C", "H", "C", "H", "H", "H", "C", "C"],
 "positions": [[1.02, 2.501, -2.14], [-2.669, -2.988, -0.877], [0.507, -0.732, -1.033], [-0.261, -2.622, -0.852], [-2.849, -1.954, -0.581], [0.64, 0.729, -0.887], [3.316, 2.452, 1.229], [-0.123, 1.283, -0.369], [1.309, -1.179, -1.614], [-2.44, -2.238, 2.094], [-0.704, -1.898, 2.124], [2.044, 1.275, -0.63], [-2.996, -1.361, -1.484], [-3.768, -1.923, 0.006], [-2.915, 0.024, 1.25], [-1.523, -2.265, 1.505], [-1.208, 0.451, 1.277], [-2.159, 0.668, -0.203], [-1.677, -1.407, 0.243], [1.294, 3.308, 0.3], [3.287, 3.344, 1.849], [2.845, 0.55, -0.591], [-1.998, 0.023, 0.66], [3.3, 1.561, 1.857], [-0.424, -1.582, -0.579], [4.243, 2.426, 0.655], [1.734, 0.939, -2.797], [-1.314, -3.305, 1.248], [1.354, 1.492, -1.951], [2.136, 2.432, 0.296]]}

SMILES: CC(=O)[C@@H]1C[C@H]1/C=C\C(C)(C)C

---

{"atoms": ["C", "C", "H", "C", "C", "H", "O", "S", "H", "H", "H", "S", "H"],
 "positions": [[-1.714, 1.513, 0.52], [-0.647, 0.781, 0.702], [0.932, -0.232, 1.68], [1.061, -2.143, -0.573], [0.446, 0.073, 0.76], [1.537, -2.474, 0.348], [0.437, 0.055, -1.891], [1.289, -0.369, -0.765], [1.534, -2.615, -1.431], [-2.69, 1.052, 0.448], [-0.428, 3.439, 0.371], [-1.754, 3.265, 0.392], [-0.007, -2.349, -0.561]]}

SMILES: C[S@@](=O)C=C=CS

---

{"atoms": ["H", "H", "H", "C", "C", "H", "H", "C", "O", "H", "O", "H", "C", "H", "C", "H", "H", "C", "H", "C", "F", "C", "C", "C", "C"],
 "positions": [[1.955, -0.775, 0.289], [-0.846, -0.44, -3.773], [1.552, 1.999, 0.355], [1.35, -1.727, -1.532], [0.549, -1.606, -2.654], [-0.597, -2.718, 2.904], [-1.504, 2.201, -0.084], [0.587, 1.527, 0.233], [-1.141, -2.029, 2.501], [-0.434, 3.455, 0.687], [0.812, -0.953, 2.698], [0.284, 1.767, 2.402], [0.557, 0.444, -0.79], [-0.832, 1.408, -2.107], [-0.34, -0.954, 2.354], [-1.927, 0.434, 2.378], [-1.506, -0.158, 0.79], [-0.241, -0.496, -2.88], [1.953, -2.612, -1.396], [-0.227, 0.528, -1.938], [0.542, -2.605, -3.556], [-0.205, 1.396, 1.512], [-0.605, 2.41, 0.479], [-1.081, 0.198, 1.73], [1.348, -0.694, -0.602]]}

SMILES: O=C(O)C[C@@H]1C[C@@H]1c1ccc(F)cc1

---

{"atoms": ["H", "O", "O", "O", "H", "C", "H", "H", "O", "N", "H", "H", "H", "H", "C", "H", "C", "C", "C", "C", "C", "C", "C"],
 "positions": [[0.096, 2.226, -0.462], [-1.928, 3.684, -0.915], [2.115, -4.257, 1.416], [-1.37, 1.734, 0.989], [-3.628, 2.529, -0.649], [1.456, -0.101, -0.644], [-0.935, -0.614, 1.699], [3.052, -1.483, -1.104], [3.482, -3.619, -0.139], [2.506, -3.456, 0.58], [-1.808, 3.852, 0.025], [-2.382, 0.381, -0.29], [-2.653, 2.208, -2.085], [0.352, -2.744, 1.951], [-2.603, 2.453, -1.026], [1.777, 0.641, -1.362], [2.176, -1.28, -0.509], [0.326, 0.132, 0.137], [-1.896, 1.352, -0.284], [0.638, -1.996, 1.228], [-0.075, -0.816, 1.077], [-0.448, 1.382, -0.056], [1.75, -2.208, 0.426]]}

SMILES: O=[N+]([O-])c1ccc([C@@H]2O[C@H]2CO)cc1

---

{"atoms": ["C", "C", "H", "C", "H", "C", "H", "C", "C", "C", "H", "O", "H", "H", "C", "H", "C", "C", "C", "H", "C", "H", "N", "H", "H", "C", "H", "C", "C", "H", "C"],
 "positions": [[-0.758, -1.437, 3.655], [-0.637, 2.352, 1.651], [1.423, 1.186, -2.567], [-0.821, 0.965, 0.999], [1.549, -0.874, 1.403], [0.79, 2.769, 1.273], [-1.35, -1.797, 4.476], [0.469, -1.756, 3.181], [0.729, -0.572, -3.546], [0.119, 1.037, -0.19], [1.306, -0.398, -4.442], [-1.324, -0.455, 2.899], [-0.817, 2.328, 2.724], [1.134, -2.497, 3.583], [-0.098, -1.697, -3.464], [0.894, 3.847, 1.155], [0.686, -0.908, 2.044], [1.017, 2.019, -0.008], [-0.855, -1.919, -2.314], [-1.347, 3.046, 1.2], [0.048, 0.099, -1.316], [-1.493, -2.788, -2.254], [-0.223, -3.363, -5.445], [1.517, 2.457, 2.028], [1.84, 2.234, -0.675], [0.793, 0.312, -2.485], [-1.36, -1.219, -0.364], [-0.78, -1.026, -1.255], [-0.427, -0.141, 1.92], [-1.859, 0.809, 0.697], [-0.168, -2.617, -4.56]]}

SMILES: N#Cc1ccc(C2=CCC[C@@H]2c2ccco2)cc1

---

{"atoms": ["C", "H", "H", "H", "H", "H", "B", "O", "H", "C", "C", "H", "H", "H", "C", "C", "H", "C", "C", "H", "O", "H", "N", "H", "H"],
 "positions": [[1.527, -2.929, -0.634], [-3.303, 0.471, 3.841], [1.209, -1.198, 0.49], [-0.326, -0.387, -2.19], [2.563, 0.028, -1.303], [-0.601, 1.843, 1.749], [-2.319, 0.408, 2.127], [-2.583, 0.903, 3.383], [-3.739, -0.971, 2.134], [1.729, -0.624, -1.578], [0.949, 2.101, -0.315], [1.322, -3.6, 0.187], [1.555, 2.444, -1.15], [-1.451, -0.254, -0.325], [1.472, -1.607, -0.48], [-0.882, 0.576, 0.081], [1.782, -3.372, -1.588], [-1.179, 1.033, 1.321], [0.507, 0.248, -1.888], [1.612, 1.763, 0.488], [-3.041, -0.63, 1.576], [2.022, -1.152, -2.488], [0.064, 1.057, -0.772], [0.741, 0.909, -2.725], [0.366, 2.942, 0.06]]}

SMILES: C=CCCN(C)/C=C/B(O)O

---

{"atoms": ["O", "H", "O", "C", "N", "H", "C", "O", "H", "H", "C", "C", "C", "H", "H", "C", "H"],
 "positions": [[-1.214, 1.086, -2.28], [-0.573, 1.681, -1.871], [0.676, 1.654, -0.332], [-2.37, 0.558, -0.255], [-3.011, 0.907, 0.641], [0.44, -0.86, -1.517], [-0.216, -0.515, -0.719], [2.329, -1.627, 0.385], [0.24, -0.136, 2.092], [-0.47, -1.376, -0.102], [-1.482, 0.079, -1.345], [2.025, -1.042, 1.395], [1.078, 0.13, 1.438], [2.445, -1.34, 2.369], [1.582, 0.984, 1.891], [0.537, 0.523, 0.085], [-2.017, -0.708, -1.874]]}

SMILES: N#C[C@@H](O)CC(=O)CC=O

---

{"atoms": ["H", "O", "N", "N", "H", "H", "H", "H", "H", "H", "C", "H", "C", "C", "C", "H", "H", "H", "C", "H", "C"],
 "positions": [[-1.805, -2.692, -1.561], [0.233, -2.648, -0.951], [0.143, 1.563, 0.417], [-0.873, -0.008, -1.151], [0.817, 2.545, 2.126], [1.692, 2.422, -0.765], [-1.239, -4.136, -0.569], [-1.639, -0.402, 0.817], [0.525, 3.556, -0.054], [0.485, 0.821, 2.337], [0.632, 2.571, -0.506], [1.177, -0.121, -0.435], [-0.536, -2.171, 0.155], [0.187, 0.271, -0.185], [-1.126, -3.089, -0.816], [-0.226, -2.574, 1.114], [0.037, 2.535, -1.416], [-0.486, -0.636, -1.851], [-0.859, -0.717, 0.137], [1.965, 1.344, 1.504], [0.898, 1.565, 1.657]]}

SMILES: CN(C)[C@@H]1N[C@H]1[C@H]1CO1